Vibrations of C=C[C@@H]1C[C@@H](CC)CC[C@H]1SC, C11H20S, computed (gas phase, harmonic)

Harmonic vibrations (cm^-1): 42, 56, 69, 88, 119, 164, 167, 184, 209, 244, 263, 296, 340, 350, 378, 395, 434, 483, 515, 671, 691, 742, 763, 777, 817, 829, 892, 904, 934, 937, 962, 974, 984, 996, 1021, 1037, 1046, 1066, 1081, 1115, 1135, 1143, 1167, 1201, 1229, 1252, 1272, 1300, 1308, 1318, 1331, 1343, 1348, 1356, 1364, 1379, 1386, 1400, 1411, 1418, 1464, 1476, 1482, 1491, 1492, 1495, 1501, 1508, 1516, 1685, 2991, 3017, 3020, 3026, 3030, 3035, 3039, 3044, 3046, 3057, 3073, 3081, 3085, 3107, 3118, 3127, 3138, 3144, 3153, 3232
Zero-point energy: 181.2 kcal/mol
Entropy at 298.15 K (vibrations below 60 cm^-1 counted as 60): 492.0 J/(mol K)
Rotational constants (GHz): 1.023, 0.557, 0.430